## Computed geometry (isolated molecules, Å, at the energy minimum)

29
C12H15NO
C 0.96 0.19 -0.37
H -3.23 0.36 3.00
H -4.26 -1.24 1.41
O -2.41 -1.87 1.84
C 2.03 0.15 -2.55
N 4.12 -1.04 -2.86
H 4.26 -0.48 -3.69
H -3.07 -0.81 0.19
C 2.03 -0.55 0.14
H -2.08 0.99 -0.58
H 0.16 1.11 -2.14
C 3.09 -0.59 -2.03
C -3.11 0.49 1.92
C -0.16 0.60 0.47
H -0.01 -0.05 2.61
H 2.04 -0.82 1.18
H -1.78 2.15 2.21
C -0.49 0.43 1.77
C -1.39 1.42 0.15
H -3.93 1.12 1.58
C -1.79 1.21 1.65
H 3.89 -1.52 -0.27
H -1.19 2.46 -0.12
H 4.99 -1.22 -2.39
H -1.50 -1.63 1.62
C -3.25 -0.88 1.27
C 0.98 0.53 -1.73
C 3.08 -0.94 -0.68
H 2.02 0.42 -3.60
SMILES: Nc1ccc(C2=C[C@H](CCO)C2)cc1

42
C14H24N2O2
H -1.77 5.36 1.08
H -1.79 1.71 0.11
H 1.68 3.10 -0.15
H -1.01 -1.45 -0.20
C -1.83 3.26 1.61
N -0.06 -2.59 -1.64
O 0.25 -0.48 -2.36
H 0.11 -3.26 -4.10
H 1.78 -1.44 -0.45
H 0.18 2.89 -1.04
C 0.15 -1.67 -2.61
H -2.92 3.23 1.73
C -0.56 -3.45 0.59
C -1.43 4.40 0.68
H 1.26 -1.95 -4.40
H 0.66 2.09 1.86
C 1.11 -1.68 0.37
H 0.57 4.65 1.43
H 2.71 -2.97 1.10
H -1.92 4.27 -0.29
C 1.65 -2.82 1.25
O 0.72 -0.37 2.36
C -0.23 -2.21 -0.25
H -1.58 1.11 1.76
H 0.60 0.51 -0.64
C 0.19 1.95 0.88
H -1.41 3.44 2.60
C 0.81 -4.05 0.90
C 0.27 -2.19 -4.02
H -1.02 -3.12 1.52
N 0.68 0.69 0.35
H -1.25 -4.12 0.08
H 1.48 -2.54 2.29
C 0.08 4.43 0.47
H -0.46 -1.67 -4.64
C 0.60 3.09 -0.05
H 0.36 5.22 -0.22
H -0.15 -3.56 -1.90
H 1.21 -4.55 0.01
H 0.78 -4.78 1.70
C -1.33 1.92 1.08
C 0.83 -0.40 1.14
SMILES: CC(=O)N[C@H]1CCC[C@@H]1C(=O)NC1CCCCC1

41
C14H21N3O2S
H -3.38 1.83 2.11
H 3.60 -3.31 -1.05
H 1.73 -0.16 -1.41
C 1.38 -0.95 -0.77
C -0.29 -3.74 1.95
H -2.13 4.80 -0.03
H 3.20 -0.94 -2.74
C -1.43 0.75 0.71
C 1.43 -3.13 0.22
H -2.53 2.81 -1.39
O 4.05 -2.99 -4.13
H 4.44 -0.96 -1.47
C 3.86 -1.59 -2.16
C -1.89 2.20 0.60
H -3.84 4.76 -0.41
H -2.18 -0.01 0.55
H -3.43 5.38 1.94
H -3.83 2.28 -0.33
C 0.26 -0.72 0.04
H -0.40 -3.26 2.91
H -4.39 3.91 1.79
H -1.29 -4.02 1.61
C -2.88 2.81 -0.36
O -0.29 0.51 -0.07
H -0.97 2.78 0.57
N -0.26 -1.58 0.88
H -2.66 3.72 3.44
H 5.42 -3.01 -2.57
C 4.78 -2.31 -3.13
N 3.05 -2.57 -1.47
H 1.88 -4.11 0.32
C 1.98 -2.20 -0.68
N -2.38 3.65 2.47
H 3.33 -3.44 -3.69
C -3.39 4.34 1.64
C 0.33 -2.79 0.97
H 5.43 -1.60 -3.63
S -1.19 0.99 2.55
H 0.31 -4.64 2.06
C -3.06 4.25 0.14
C -2.38 2.28 2.03
SMILES: Cc1cc(NCCO)cc(O[C@H]2S[C@H]3NCCC[C@H]23)n1

41
C14H21N3O2S
C 0.55 -0.19 -2.39
H -3.53 -1.40 -0.20
H -1.86 3.00 2.98
H -3.15 1.33 1.94
H -0.30 0.22 -2.94
S 2.04 -0.33 -3.43
H 3.26 -4.48 -2.40
H 3.54 -2.79 -2.00
H 2.24 -3.90 -0.20
H 1.72 -3.92 -3.97
N -0.98 2.63 2.68
N -1.40 0.17 -0.68
H -4.47 -0.12 0.58
H -0.24 2.32 4.93
H -4.06 -0.01 -1.14
C -2.31 1.20 1.28
C 2.77 -3.52 -2.26
C 1.28 -2.02 -3.49
N 2.18 -3.13 -3.53
C 0.09 4.10 4.26
C 0.45 -1.72 -2.22
H 0.10 4.38 2.12
C 1.15 -2.19 -0.94
C -0.04 1.64 0.67
O 0.79 0.60 -1.24
H 1.95 -1.50 -0.69
O 0.29 3.07 5.22
H -0.57 -2.10 -2.25
C -0.26 0.79 -0.42
C 1.75 -3.58 -1.13
H 0.64 -2.07 -4.37
H 0.93 2.10 0.77
H 0.89 4.82 4.40
C -3.70 -0.32 -0.16
H 1.06 3.01 2.71
H 0.98 -4.31 -1.36
C -2.42 0.39 0.17
C 0.13 3.56 2.85
C -1.09 1.85 1.54
H 0.44 -2.17 -0.12
H -0.86 4.61 4.44
SMILES: Cc1cc(NCCO)cc(O[C@H]2S[C@H]3NCCC[C@@H]23)n1

41
C14H21N3O2S
C -2.26 1.44 0.19
C 3.24 -3.33 0.90
N -3.62 1.40 0.35
H -3.49 0.05 -2.00
H -2.23 2.40 -1.76
N 0.54 1.57 -0.04
C 0.43 2.65 -2.19
N 3.72 -2.55 2.06
H 1.80 -1.91 2.40
H -1.82 0.50 2.10
C 2.78 -1.47 2.19
H 2.32 -3.83 1.21
C -0.26 2.05 -1.01
H 2.41 1.63 1.54
C -1.43 0.95 1.20
O -4.96 -0.83 -0.83
H 1.12 1.92 -2.63
H -4.79 -1.66 -1.28
H 3.98 -4.10 0.68
H 2.02 -0.67 -1.08
H -4.29 2.36 -1.37
C -1.64 2.00 -0.94
H -3.93 0.75 1.06
H 2.54 -3.17 -1.13
H -5.53 1.61 -0.38
C 2.07 -1.28 -0.17
S 2.96 -0.03 3.32
C 2.69 -0.54 1.00
C 2.97 -2.51 -0.38
C 2.12 0.62 1.82
C -4.50 0.24 -1.65
O 0.71 0.55 2.02
H 3.71 -0.25 0.74
H 1.03 3.51 -1.88
H -0.27 2.97 -2.95
C -0.05 1.05 1.02
H 3.93 -2.16 -0.78
H -5.16 0.38 -2.51
H 4.64 -2.17 1.86
H 1.05 -1.58 0.07
C -4.53 1.48 -0.78
SMILES: Cc1cc(NCCO)cc(O[C@H]2S[C@@H]3NCCC[C@H]32)n1

41
C14H21N3O2S
H -3.94 0.33 1.68
C 1.51 -2.57 2.76
H -1.98 -0.70 0.95
C -2.79 1.20 0.09
H -4.60 0.04 0.08
H 2.42 -3.14 2.94
H -5.33 2.45 -0.02
H -1.46 2.93 0.06
C 2.56 -1.35 -0.67
C 3.81 -0.63 -2.68
C -5.05 1.99 0.93
H 3.45 -2.61 0.85
C -2.22 2.48 0.69
C 4.91 -1.19 -3.56
H 4.49 -1.72 -1.06
N 0.42 -1.18 1.13
C 2.60 -2.01 0.57
C 0.41 -0.56 -0.04
S -1.26 1.43 1.96
H -5.96 1.66 1.43
H 0.65 -3.25 2.83
C -1.68 0.28 0.60
H 4.15 -2.95 -3.36
C 1.52 -1.90 1.43
C -4.33 3.02 1.79
H -2.86 1.23 -1.00
H 4.05 0.40 -2.38
H 5.09 -0.54 -4.40
H 2.89 -0.61 -3.26
H 1.34 -0.04 -1.90
H -4.96 3.88 1.97
H 1.39 -1.83 3.55
H 5.84 -1.26 -2.98
H -4.07 2.57 2.76
N -3.15 3.48 1.06
N 3.63 -1.51 -1.54
C 1.45 -0.60 -0.98
H -2.71 4.27 1.50
O -0.67 0.17 -0.38
O 4.56 -2.46 -4.08
C -4.13 0.79 0.71
SMILES: Cc1cc(NCCO)cc(O[C@H]2S[C@@H]3NCCC[C@@H]32)n1